Conformers of CNc1ccc(P(C)C)nn1, computed (isolated molecules, atoms numbered as in the SMILES, hydrogens last, ±0.4 kJ/mol)

conformer: shape | relative energy (kJ/mol)
- 1: C1-N2-C3-C4 18°; C5-C6-P7-C8 131° | 0.0
- 2: C1-N2-C3-C4 -170°; C5-C6-P7-C8 -131° | 0.5
- 3: C1-N2-C3-C4 -170°; C5-C6-P7-C8 -72° | 2.3
- 4: C1-N2-C3-C4 -171°; C5-C6-P7-C8 -56° | 10.6
- 5: C1-N2-C3-C4 -16°; C5-C6-P7-C8 -63° | 11.0